Relaxed molecules: computed positions (Å); atoms in the order of the SMILES, hydrogens last

NC(=O)NC(=O)NC1CCC1

Double bonds: C2=O3, C5=O6

Angles: N1–C2–O3 122°, N1–C2–N4 114°, O3–C2–N4 124°, C2–N4–C5 129°, N4–C5–O6 118°, N4–C5–N7 115°, O6–C5–N7 126°, C5–N7–C8 122°, N7–C8–C9 119°, N7–C8–C11 118°, C9–C8–C11 88°, C8–C9–C10 88°, C9–C10–C11 88°, C8–C11–C10 88°

atom x y z
N1 2.339 2.157 2.871
C2 1.575 1.588 1.885
O3 1.408 2.128 0.805
N4 1.064 0.356 2.221
C5 0.295 -0.529 1.431
O6 -0.013 -1.604 1.910
N7 -0.034 -0.076 0.210
C8 -0.785 -0.869 -0.722
C9 -0.149 -1.231 -2.080
C10 -1.553 -1.069 -2.706
C11 -1.940 -0.198 -1.489
H12 2.189 1.893 3.827
H13 2.558 3.124 2.710
H14 1.318 -0.063 3.099
H15 0.338 0.829 -0.053
H16 -1.121 -1.759 -0.197
H17 0.517 -0.433 -2.408
H18 0.360 -2.189 -2.166
H19 -1.617 -0.615 -3.691
H20 -2.098 -2.011 -2.708
H21 -1.711 0.852 -1.675
H22 -2.943 -0.282 -1.077

C=C[C@H](CO)O/C=C\CN

Double bonds: C1=C2, C7=C8

Angles: C1–C2–C3 123°, C2–C3–C4 112°, C2–C3–O6 107°, C4–C3–O6 109°, C3–C4–O5 112°, C3–O6–C7 114°, O6–C7–C8 121°, C7–C8–C9 122°, C8–C9–N10 110°

atom x y z
C1 0.883 3.188 -1.598
C2 0.547 1.911 -1.440
C3 0.747 1.171 -0.160
C4 1.689 -0.021 -0.316
O5 1.218 -0.953 -1.253
O6 -0.543 0.698 0.257
C7 -0.578 0.204 1.520
C8 -1.263 -0.904 1.805
C9 -1.910 -1.729 0.732
N10 -0.888 -2.513 0.012
H11 1.298 3.764 -0.781
H12 0.756 3.691 -2.546
H13 0.134 1.332 -2.255
H14 1.149 1.848 0.605
H15 1.833 -0.484 0.667
H16 2.656 0.343 -0.662
H17 0.473 -1.438 -0.848
H18 -0.053 0.783 2.274
H19 -1.322 -1.217 2.838
H20 -2.384 -1.076 0.003
H21 -2.687 -2.360 1.173
H22 -1.332 -3.098 -0.687
H23 -0.424 -3.140 0.658

C[S@](=O)[C@@H](Cl)CC[N+](=O)[O-]

Double bonds: S2=O3, N8=O9

Angles: C1–S2–O3 108°, C1–S2–C4 98°, O3–S2–C4 107°, S2–C4–Cl5 113°, S2–C4–C6 107°, Cl5–C4–C6 110°, C4–C6–C7 114°, C6–C7–N8 109°, C7–N8–O9 117°, C7–N8–O10 117°, O9–N8–O10 125°

atom x y z
C1 2.129 0.361 2.147
S2 1.296 -0.928 1.226
O3 2.304 -1.597 0.382
C4 0.294 0.148 0.136
Cl5 1.280 1.330 -0.749
C6 -0.429 -0.770 -0.833
C7 -1.431 -0.059 -1.727
N8 -2.540 0.473 -0.881
O9 -3.457 -0.288 -0.616
O10 -2.427 1.617 -0.465
H11 2.749 -0.149 2.878
H12 1.388 0.981 2.649
H13 2.741 0.945 1.465
H14 -0.389 0.704 0.778
H15 0.315 -1.259 -1.461
H16 -0.945 -1.548 -0.266
H17 -1.887 -0.754 -2.424
H18 -0.991 0.791 -2.238